Vibrations (computed, gas phase, harmonic)

CSCC=S, C3H6S2

Harmonic vibrations (cm^-1): 79, 97, 179, 263, 310, 386, 684, 745, 822, 879, 950, 983, 1026, 1159, 1179, 1229, 1362, 1388, 1458, 1472, 1488, 3046, 3061, 3106, 3133, 3138, 3149
Zero-point energy: 2.280 eV
Entropy at 298.15 K (vibrations below 60 cm^-1 counted as 60): 345.2 J/(mol K)
Rotational constants (GHz): 6.390, 1.750, 1.472

C[Si](C)(C)C(=S)CC1CC1, C8H16SSi

Harmonic vibrations (cm^-1): 28, 57, 67, 111, 135, 144, 160, 163, 170, 194, 203, 217, 262, 314, 351, 371, 505, 582, 651, 682, 701, 709, 764, 774, 780, 809, 838, 865, 867, 870, 890, 953, 969, 1034, 1057, 1078, 1136, 1165, 1195, 1202, 1228, 1272, 1285, 1288, 1294, 1304, 1410, 1454, 1459, 1460, 1465, 1470, 1473, 1476, 1480, 1517, 3019, 3027, 3029, 3032, 3080, 3108, 3112, 3113, 3114, 3119, 3129, 3141, 3147, 3160, 3228, 3241
Zero-point energy: 5.961 eV
Entropy at 298.15 K (vibrations below 60 cm^-1 counted as 60): 495.0 J/(mol K)
Rotational constants (GHz): 1.276, 0.686, 0.561